Relaxed molecules: calculated positions (Å); atoms in the order of the SMILES, hydrogens last

{"atoms": ["O", "C", "C", "C", "C", "S", "H", "H", "H", "H", "H", "H"],
 "positions": [[-2.061, 1.371, -1.189], [-1.096, 0.493, -1.746], [-0.203, -0.08, -0.738], [0.542, -0.504, 0.113], [1.406, -1.017, 1.163], [1.478, 0.077, 2.62], [-1.598, 2.002, -0.634], [-1.658, -0.297, -2.238], [-0.5, 1.002, -2.508], [2.435, -1.087, 0.813], [1.091, -2.011, 1.472], [0.166, 0.05, 2.872]]}

SMILES: OCC#CCS

{"atoms": ["N", "C", "C", "C", "C", "C", "C", "C", "C", "C", "C", "C", "O", "H", "H", "H", "H", "H", "H", "H", "H", "H", "H", "H"],
 "positions": [[-3.64, -4.652, -0.693], [-2.911, -3.899, -1.181], [-1.995, -2.928, -1.79], [-1.672, -1.797, -0.855], [-0.431, -1.515, -0.458], [-0.079, -0.407, 0.44], [1.068, -0.573, 1.403], [1.236, 0.322, 0.218], [1.289, 1.773, 0.417], [1.555, 2.562, 1.489], [1.417, 3.916, 1.04], [1.08, 3.842, -0.269], [0.994, 2.544, -0.669], [-2.471, -2.556, -2.699], [-1.086, -3.45, -2.086], [-2.506, -1.199, -0.506], [0.391, -2.133, -0.809], [-0.9, 0.211, 0.777], [1.592, -1.517, 1.396], [0.967, -0.111, 2.373], [1.84, -0.055, -0.598], [1.83, 2.224, 2.472], [1.554, 4.816, 1.612], [0.88, 4.58, -1.023]]}

SMILES: N#CC/C=C/[C@H]1C[C@@H]1c1ccco1